Conformers (calculated, gas phase, atoms numbered as in the SMILES, hydrogens last, ±0.4 kJ/mol)

**CNc1c(P(C)C)ccc2c1[C@@H](NO)[C@@H](C)C[C@]2(C(C)=O)P(C)C**

| conformer | shape | ΔE (kJ/mol) |
| --- | --- | --- |
| 1 | C1-N2-C3-C4 -95°; C3-C4-P5-C6 -128°; C11-C12-N13-O14 52°; C12-N13-O14-H39 131°; C17-C18-C19-C20 78° | 0.00 |
| 2 | C1-N2-C3-C4 -85°; C3-C4-P5-C6 -74°; C11-C12-N13-O14 67°; C12-N13-O14-H39 -120°; C17-C18-C19-C20 56° | 0.85 |
| 3 | C1-N2-C3-C4 107°; C3-C4-P5-C6 140°; C11-C12-N13-O14 -145°; C12-N13-O14-H39 -123°; C17-C18-C19-C20 82° | 8.80 |
| 4 | C1-N2-C3-C4 -97°; C3-C4-P5-C6 -145°; C11-C12-N13-O14 48°; C12-N13-O14-H39 -58°; C17-C18-C19-C20 44° | 9.20 |
| 5 | C1-N2-C3-C4 -75°; C3-C4-P5-C6 -124°; C11-C12-N13-O14 66°; C12-N13-O14-H39 -121°; C17-C18-C19-C20 57° | 10.13 |

**CNc1c(P(C)C)ccc2c1[C@@H](NO)[C@H](C)C[C@@]2(C(C)=O)P(C)C**

| conformer | shape | ΔE (kJ/mol) |
| --- | --- | --- |
| 1 | C1-N2-C3-C4 -97°; C3-C4-P5-C6 -85°; C11-C12-N13-O14 55°; C12-N13-O14-H39 129°; C17-C18-C19-C20 51° | 0.00 |
| 2 | C1-N2-C3-C4 -126°; C3-C4-P5-C6 -131°; C11-C12-N13-O14 -155°; C12-N13-O14-H39 -126°; C17-C18-C19-C20 -79° | 1.34 |
| 3 | C1-N2-C3-C4 -97°; C3-C4-P5-C6 122°; C11-C12-N13-O14 -167°; C12-N13-O14-H39 -127°; C17-C18-C19-C20 57° | 1.46 |
| 4 | C1-N2-C3-C4 -127°; C3-C4-P5-C6 130°; C11-C12-N13-O14 -152°; C12-N13-O14-H39 -127°; C17-C18-C19-C20 -74° | 9.00 |
| 5 | C1-N2-C3-C4 113°; C3-C4-P5-C6 -82°; C11-C12-N13-O14 175°; C12-N13-O14-H39 126°; C17-C18-C19-C20 64° | 12.15 |

**CNc1c(P(C)C)cn(C(F)(F)F)c1SC**

| conformer | shape | ΔE (kJ/mol) |
| --- | --- | --- |
| 1 | C1-N2-C3-C4 59°; C3-C4-P5-C6 167°; C8-N9-C10-F11 8°; N9-C14-S15-C16 88° | 0.00 |
| 2 | C1-N2-C3-C4 -64°; C3-C4-P5-C6 -167°; C8-N9-C10-F11 129°; N9-C14-S15-C16 89° | 0.82 |
| 3 | C1-N2-C3-C4 155°; C3-C4-P5-C6 -171°; C8-N9-C10-F11 0°; N9-C14-S15-C16 92° | 4.31 |
| 4 | C1-N2-C3-C4 146°; C3-C4-P5-C6 51°; C8-N9-C10-F11 -2°; N9-C14-S15-C16 95° | 10.49 |

**CNc1c(P(C)C)ncc2nncnc12**

| conformer | shape | ΔE (kJ/mol) |
| --- | --- | --- |
| 1 | C1-N2-C3-C4 -149°; C3-C4-P5-C6 -124° | 0.00 |
| 2 | C1-N2-C3-C4 46°; C3-C4-P5-C6 163°; hydrogen bond N2-H···N14 2.20 Å | 0.04 |
| 3 | C1-N2-C3-C4 29°; C3-C4-P5-C6 -132°; hydrogen bond N2-H···N14 2.17 Å | 1.01 |

**CNc1c(S(=O)(=O)C2CCOCC2)ccc(C(C)C)c1C(F)(F)F**

| conformer | shape | ΔE (kJ/mol) |
| --- | --- | --- |
| 1 | C1-N2-C3-C4 138°; C3-C4-S5-O6 156°; C4-S5-C8-C9 -177°; C15-C16-C17-C18 67°; C16-C20-C21-F22 38°; S5 on C8 equatorial; hydrogen bond N2-H···O7 1.89 Å | 0.00 |
| 2 | C1-N2-C3-C4 89°; C3-C4-S5-O6 173°; C4-S5-C8-C9 56°; C15-C16-C17-C18 57°; C16-C20-C21-F22 65°; S5 on C8 equatorial | 6.14 |
| 3 | C1-N2-C3-C4 -88°; C3-C4-S5-O6 55°; C4-S5-C8-C9 178°; C15-C16-C17-C18 68°; C16-C20-C21-F22 173°; S5 on C8 equatorial | 6.23 |
| 4 | C1-N2-C3-C4 112°; C3-C4-S5-O6 -180°; C4-S5-C8-C9 -56°; C15-C16-C17-C18 71°; C16-C20-C21-F22 166°; S5 on C8 equatorial | 20.13 |

**CNc1c(S(=O)(=O)N[C@@H]2CNCCCN[C@H]2Cl)cc(O)c(F)c1Cl**

| conformer | shape | ΔE (kJ/mol) |
| --- | --- | --- |
| 1 | C1-N2-C3-C4 -137°; C3-C4-S5-O6 24°; C4-S5-N8-C9 59°; S5-N8-C9-C10 -98°; C18-C19-O20-H43 179°; hydrogen bond N2-H···O6 1.86 Å; hydrogen bond N8-H···N11 2.19 Å | 0.00 |
| 2 | C1-N2-C3-C4 136°; C3-C4-S5-O6 169°; C4-S5-N8-C9 -56°; S5-N8-C9-C10 -81°; C18-C19-O20-H43 178°; hydrogen bond N2-H···O7 1.95 Å | 4.02 |
| 3 | C1-N2-C3-C4 91°; C3-C4-S5-O6 -58°; C4-S5-N8-C9 69°; S5-N8-C9-C10 -100°; C18-C19-O20-H43 179° | 14.73 |
| 4 | C1-N2-C3-C4 113°; C3-C4-S5-O6 49°; C4-S5-N8-C9 -93°; S5-N8-C9-C10 57°; C18-C19-O20-H43 178°; hydrogen bond N2-H···O6 2.10 Å; hydrogen bond N15-H···N11 2.29 Å | 15.09 |
| 5 | C1-N2-C3-C4 -134°; C3-C4-S5-O6 44°; C4-S5-N8-C9 -76°; S5-N8-C9-C10 -124°; C18-C19-O20-H43 -178°; hydrogen bond N2-H···O6 2.06 Å; hydrogen bond N8-H···N11 2.15 Å | 17.82 |